**Reaction enthalpies from bond strengths, computed (isolated molecules, 298.15 K, bond dissociation enthalpies in kcal/mol, ±0.5 kcal/mol)**

CNC1SC1C(C)=O + chloromethane, CCl → methane, C + CC(=O)C1SC1NCCl
Broken: H-C in CNC1SC1C(C)=O 95.3, C-Cl in chloromethane, CCl 83.6
Formed: H-C in methane, C 104.7, C-Cl in CC(=O)C1SC1NCCl 81.3
ΔH = 178.9 - 186.0 = -7.1 kcal/mol

CNCc1cnco1 + water, O → methanol, CO + NCc1cnco1
Broken: C-N in CNCc1cnco1 83.5, O-H in water, O 118.6
Formed: C-O in methanol, CO 91.8, N-H in NCc1cnco1 102.0
ΔH = 202.1 - 193.8 = 8.3 kcal/mol